Conformers of OB(O)[C@@H]1CCN[C@@H](/C=C\Cn2cnc(S)n2)C1 (calculated, gas phase, atoms numbered as in the SMILES, hydrogens last, from a machine-learned potential, ±0.1 kcal/mol)

conformer,shape,relative energy (kcal/mol)
1,H19-O1-B2-O3 -178°; O1-B2-O3-H20 0°; O1-B2-C4-C5 -35°; N7-C8-C9-C10 -143°; C9-C10-C11-N12 97°; B2 on C4 axial; C9 on C8 equatorial,0.00
2,H19-O1-B2-O3 -179°; O1-B2-O3-H20 2°; O1-B2-C4-C5 158°; N7-C8-C9-C10 -128°; C9-C10-C11-N12 131°; B2 on C4 axial; C9 on C8 equatorial,1.55
3,H19-O1-B2-O3 9°; O1-B2-O3-H20 0°; O1-B2-C4-C5 172°; N7-C8-C9-C10 -86°; C9-C10-C11-N12 -92°; B2 on C4 axial; C9 on C8 equatorial,3.60
4,H19-O1-B2-O3 -179°; O1-B2-O3-H20 -180°; O1-B2-C4-C5 157°; N7-C8-C9-C10 46°; C9-C10-C11-N12 120°; B2 on C4 axial; C9 on C8 equatorial,4.11
5,H19-O1-B2-O3 -1°; O1-B2-O3-H20 1°; O1-B2-C4-C5 152°; N7-C8-C9-C10 43°; C9-C10-C11-N12 120°; B2 on C4 axial; C9 on C8 equatorial,4.20